Distorted molecules, calculated positions (bohr) and forces (hartree/bohr, ±0.00018). Atoms in the order of the SMILES, hydrogens last

Nc1ccc([C@@H]2CC[C@H](C(F)(F)F)C2)cc1

Energy above the relaxed shape: 0.2851 hartree

atom  x (bohr)  y (bohr)  z (bohr)  Fx (hartree/bohr)  Fy (hartree/bohr)  Fz (hartree/bohr)
N1    5.989     -0.887    -7.598    -0.1874            0.0592             -0.0252
C2    4.552     -0.794    -5.288    -0.0711            0.0781             -0.0471
C3    1.990     0.889     -5.020    0.1451             -0.0813            -0.0767
C4    0.645     0.458     -3.047    -0.1049            0.0120             0.0864
C5    1.286     -0.911    -0.817    0.0979             0.0027             -0.0545
C6    0.147     -0.687    1.658     -0.0676            -0.1153            0.0113
C7    -2.804    -2.044    1.472     0.0816             -0.0558            -0.1403
C8    -3.802    -1.531    3.796     -0.1175            0.1222             0.0255
C9    -2.844    1.515     4.629     0.0507             -0.1070            -0.0609
C10   -4.662    3.355     4.071     -0.0982            0.0534             0.0837
F11   -5.716    3.504     1.908     -0.0035            -0.0129            -0.0402
F12   -6.923    3.186     5.878     0.0366             -0.0220            -0.0319
F13   -4.009    5.648     4.756     0.0298             0.0250             -0.0065
C14   -0.458    1.763     2.788     -0.1465            -0.0061            -0.0795
C15   3.816     -1.994    -1.222    -0.1087            -0.0242            0.2228
C16   5.204     -2.014    -3.168    0.0229             0.0210             -0.0951
H17   5.445     0.702     -8.826    0.0223             -0.0472            0.0350
H18   7.645     -1.005    -7.300    0.1466             -0.0073            0.0199
H19   1.374     1.501     -6.779    -0.0160            0.0228             -0.0231
H20   -1.285    1.357     -3.151    0.0174             -0.0070            0.0075
H21   0.897     -2.217    3.055     0.0046             0.0356             -0.0209
H22   -3.604    -1.156    -0.278    -0.0038            -0.0016            0.0230
H23   -2.637    -4.425    0.586     -0.0021            0.0701             0.0385
H24   -3.326    -2.609    5.237     0.0268             -0.0529            0.0659
H25   -5.988    -1.290    3.835     0.0341             -0.0116            0.0003
H26   -2.434    1.219     6.543     0.0062             0.0145             0.0258
H27   1.069     2.161     3.563     0.1337             0.0640             0.0806
H28   -0.924    3.042     1.083     0.0083             -0.0112            0.0332
H29   4.594     -3.040    0.821     -0.0185            0.0291             -0.0631
H30   6.902     -2.762    -3.187    0.0811             -0.0465            0.0053

O/C(=C/S)C[SiH3]

Energy above the relaxed shape: 0.1232 hartree

atom  x (bohr)  y (bohr)  z (bohr)  Fx (hartree/bohr)  Fy (hartree/bohr)  Fz (hartree/bohr)
O1    -3.467    -1.817    0.494     -0.0766            -0.0455            0.0379
C2    -1.212    -1.636    -0.131    0.1022             0.1306             -0.0742
C3    0.761     -3.062    0.256     0.0044             -0.0922            0.0673
S4    3.872     -2.845    -0.688    -0.0034            -0.0121            -0.0389
C5    -0.782    1.385     -1.682    -0.0488            -0.1988            -0.0562
Si6   -0.161    3.507     0.402     0.0414             0.1367             0.1104
H7    -3.309    -3.479    1.276     -0.0316            -0.0023            0.0093
H8    0.342     -5.044    1.638     0.0068             0.0550             -0.0413
H9    4.971     -1.613    1.099     0.0058             0.0166             0.0268
H10   0.765     0.812     -2.790    0.0214             0.0031             -0.0216
H11   -2.501    1.115     -2.722    -0.0075            0.0189             -0.0092
H12   0.109     5.848     -1.119    0.0018             0.0048             0.0030
H13   2.338     3.358     1.894     -0.0162            -0.0078            -0.0117
H14   -2.153    4.140     2.280     0.0001             -0.0070            -0.0016